**Calculated bonds broken and formed (isolated molecules, 298.15 K, bond dissociation enthalpies in kcal/mol, ±0.5 kcal/mol)**

CC(=O)CC(N)CCN + hydrogen fluoride (F) → NCF + CC(=O)CC(C)N
Broken: C-C in CC(=O)CC(N)CCN 81.9, F-H in hydrogen fluoride (F) 136.3
Formed: C-F in NCF 113.6, C-H in CC(=O)CC(C)N 102.3
ΔH = 218.2 - 215.9 = 2.3 kcal/mol